Conformers, computed (gas phase, atoms numbered as in the SMILES, hydrogens last, machine-learned potential, ±0.1 kcal/mol):

N[C@H](Cl)CCOC(F)(F)F

conformer	shape	ΔE (kcal/mol)
1	H11-N1-C2-Cl3 -64°; N1-C2-C4-C5 -64°; C2-C4-C5-O6 -66°; C4-C5-O6-C7 174°; C5-O6-C7-F8 58°	0.00
2	H11-N1-C2-Cl3 -57°; N1-C2-C4-C5 71°; C2-C4-C5-O6 -63°; C4-C5-O6-C7 -176°; C5-O6-C7-F8 -178°; hydrogen bond N1-H···O6 2.20 Å	0.30
3	H11-N1-C2-Cl3 -58°; N1-C2-C4-C5 -175°; C2-C4-C5-O6 174°; C4-C5-O6-C7 -180°; C5-O6-C7-F8 -59°	0.91
4	H11-N1-C2-Cl3 -61°; N1-C2-C4-C5 -61°; C2-C4-C5-O6 -176°; C4-C5-O6-C7 -178°; C5-O6-C7-F8 60°	0.96
5	H11-N1-C2-Cl3 59°; N1-C2-C4-C5 59°; C2-C4-C5-O6 -179°; C4-C5-O6-C7 180°; C5-O6-C7-F8 -60°	1.75

NC[C@H](Cl)CCC(N)=O

conformer	shape	ΔE (kcal/mol)
1	H10-N1-C2-C3 57°; N1-C2-C3-Cl4 -61°; C2-C3-C5-C6 -176°; C3-C5-C6-C7 65°; C5-C6-C7-N8 -164°	0.00
2	H10-N1-C2-C3 56°; N1-C2-C3-Cl4 -174°; C2-C3-C5-C6 60°; C3-C5-C6-C7 -81°; C5-C6-C7-N8 151°; hydrogen bond N1-H···O9 2.15 Å	0.08
3	H10-N1-C2-C3 63°; N1-C2-C3-Cl4 63°; C2-C3-C5-C6 -175°; C3-C5-C6-C7 66°; C5-C6-C7-N8 -161°	0.57
4	H10-N1-C2-C3 -177°; N1-C2-C3-Cl4 65°; C2-C3-C5-C6 -69°; C3-C5-C6-C7 85°; C5-C6-C7-N8 12°; hydrogen bond N8-H···N1 2.05 Å	0.81
5	H10-N1-C2-C3 -56°; N1-C2-C3-Cl4 63°; C2-C3-C5-C6 -175°; C3-C5-C6-C7 177°; C5-C6-C7-N8 175°	1.74

NC[C@H](Cl)CC[C@H]1CO1

conformer	shape	ΔE (kcal/mol)
1	H10-N1-C2-C3 59°; N1-C2-C3-Cl4 -60°; C2-C3-C5-C6 -173°; C3-C5-C6-C7 69°; C5-C6-C7-C8 -147°	0.00
2	H10-N1-C2-C3 63°; N1-C2-C3-Cl4 62°; C2-C3-C5-C6 -175°; C3-C5-C6-C7 175°; C5-C6-C7-C8 -142°	0.36
3	H10-N1-C2-C3 59°; N1-C2-C3-Cl4 -60°; C2-C3-C5-C6 -175°; C3-C5-C6-C7 177°; C5-C6-C7-C8 93°	0.74
4	H10-N1-C2-C3 59°; N1-C2-C3-Cl4 -173°; C2-C3-C5-C6 -178°; C3-C5-C6-C7 174°; C5-C6-C7-C8 -142°	0.89
5	H10-N1-C2-C3 -67°; N1-C2-C3-Cl4 66°; C2-C3-C5-C6 -174°; C3-C5-C6-C7 177°; C5-C6-C7-C8 94°	1.11

NC[C@H](Cl)CCC=O

conformer	shape	ΔE (kcal/mol)
1	H9-N1-C2-C3 157°; N1-C2-C3-Cl4 -171°; C2-C3-C5-C6 62°; C3-C5-C6-C7 -89°; C5-C6-C7-O8 -5°; hydrogen bond N1-H···O8 2.15 Å	0.00
2	H9-N1-C2-C3 173°; N1-C2-C3-Cl4 57°; C2-C3-C5-C6 54°; C3-C5-C6-C7 -78°; C5-C6-C7-O8 -25°	0.38
3	H9-N1-C2-C3 65°; N1-C2-C3-Cl4 -65°; C2-C3-C5-C6 -178°; C3-C5-C6-C7 176°; C5-C6-C7-O8 -1°	0.50
4	H9-N1-C2-C3 -64°; N1-C2-C3-Cl4 -173°; C2-C3-C5-C6 -175°; C3-C5-C6-C7 70°; C5-C6-C7-O8 4°	0.68
5	H9-N1-C2-C3 -56°; N1-C2-C3-Cl4 63°; C2-C3-C5-C6 -176°; C3-C5-C6-C7 177°; C5-C6-C7-O8 0°	0.89

NC[C@H](Cl)CCc1ccc(N)cc1

conformer	shape	ΔE (kcal/mol)
1	H14-N1-C2-C3 58°; N1-C2-C3-Cl4 -61°; C2-C3-C5-C6 -175°; C3-C5-C6-C7 59°; C5-C6-C7-C8 77°	0.00
2	H14-N1-C2-C3 -177°; N1-C2-C3-Cl4 -64°; C2-C3-C5-C6 -176°; C3-C5-C6-C7 59°; C5-C6-C7-C8 78°	0.42
3	H14-N1-C2-C3 -65°; N1-C2-C3-Cl4 70°; C2-C3-C5-C6 -59°; C3-C5-C6-C7 -57°; C5-C6-C7-C8 -61°	1.27
4	H14-N1-C2-C3 75°; N1-C2-C3-Cl4 -173°; C2-C3-C5-C6 -174°; C3-C5-C6-C7 57°; C5-C6-C7-C8 73°	1.31
5	H14-N1-C2-C3 56°; N1-C2-C3-Cl4 -61°; C2-C3-C5-C6 -65°; C3-C5-C6-C7 -53°; C5-C6-C7-C8 116°	1.33

NC[C@H](Cl)CCc1ccncc1

conformer	shape	ΔE (kcal/mol)
1	H13-N1-C2-C3 67°; N1-C2-C3-Cl4 -64°; C2-C3-C5-C6 -178°; C3-C5-C6-C7 60°; C5-C6-C7-C8 76°	0.00
2	H13-N1-C2-C3 -60°; N1-C2-C3-Cl4 -61°; C2-C3-C5-C6 -175°; C3-C5-C6-C7 178°; C5-C6-C7-C8 -92°	0.69
3	H13-N1-C2-C3 -62°; N1-C2-C3-Cl4 -172°; C2-C3-C5-C6 -177°; C3-C5-C6-C7 59°; C5-C6-C7-C8 -103°	0.80
4	H13-N1-C2-C3 178°; N1-C2-C3-Cl4 70°; C2-C3-C5-C6 -58°; C3-C5-C6-C7 -58°; C5-C6-C7-C8 -59°	0.86
5	H13-N1-C2-C3 155°; N1-C2-C3-Cl4 -175°; C2-C3-C5-C6 -179°; C3-C5-C6-C7 58°; C5-C6-C7-C8 -105°	0.95